Calculated positions (Å), a relaxed molecule. Atoms in the order of the SMILES, hydrogens last

## C#CCCOCF

atom x y z
C1 -1.597 1.513 -2.534
C2 -1.447 1.014 -1.447
C3 -1.228 0.402 -0.140
C4 0.213 -0.045 0.019
O5 0.328 -0.624 1.313
C6 1.558 -1.174 1.553
F7 2.524 -0.191 1.675
H8 -1.741 1.955 -3.488
H9 -1.468 1.114 0.649
H10 -1.888 -0.456 -0.016
H11 0.891 0.803 -0.077
H12 0.471 -0.787 -0.742
H13 1.503 -1.703 2.500
H14 1.882 -1.823 0.736